Tautomers, computed (gas phase, 298.15 K, ±0.3 to 1 kcal/mol):

tautomer A: tautomer B; ΔH (A to B) (kcal/mol); ΔG (A to B) (kcal/mol)
Oc1nc(-c2ccccc2)cs1: O=c1[nH]c(-c2ccccc2)cs1; -7.3; -7.5
NC(=O)C(N)C(=O)NCCc1ccccc1: N=C(C(=O)NCCc1ccccc1)C(N)O; 22.6; 23.0
NC(=O)C(N)C(=O)NCCc1ccccc1: NC(=O)C(N)=C(O)NCCc1ccccc1; 13.4; 13.2
NC(=O)C(N)C(=O)NCCc1ccccc1: NC(O)=C(N)C(O)=NCCc1ccccc1; 25.7; 25.7
NC(=O)C(N)C(=O)NCCc1ccccc1: N=C(O)C(N)C(O)=NCCc1ccccc1; 25.5; 25.8
O=C(Nc1cnno1)NC1(NC(=O)c2ncncn2)CCC1Br: O=C(NC1(N=C(O)N=c2cn[nH]o2)CCC1Br)c1ncncn1; 34.4; 35.5
O=C(Nc1cnno1)NC1(NC(=O)c2ncncn2)CCC1Br: OC(=NC1(N=C(O)c2ncncn2)CCC1Br)Nc1cnno1; 27.0; 27.6
O=C(Nc1cnno1)NC1(NC(=O)c2ncncn2)CCC1Br: OC(=Nc1cnno1)NC1(N=C(O)c2ncncn2)CCC1Br; 21.6; 22.4
O=C(Nc1cnno1)NC1(NC(=O)c2ncncn2)CCC1Br: O=C(N=c1cn[nH]o1)NC1(NC(=O)c2ncncn2)CCC1Br; 19.7; 20.2
O=C(C=CO)CF: O=CCC(O)=CF; 13.7; 12.6
O=C(C=CO)CF: OC=CC(O)=CF; 15.4; 15.2
O=C(C=CO)CF: O=CC=C(O)CF; 0.8; 1.0
O=C(C=CO)CF: O=CCC(=O)CF; 4.5; 3.4